Distorted molecules, computed positions (Å) and forces (eV/Å, ±0.009). Atoms in the order of the SMILES, hydrogens last

# Nc1ccc(/C=C/C=C/C=C/O)cc1

Energy above the relaxed shape: 0.586 eV

N1: at (0.593, 3.527, 4.476); force (-2.950, 0.346, -0.935)
C2: at (0.656, 2.648, 3.410); force (-0.816, -0.305, 0.094)
C3: at (-0.526, 2.197, 2.795); force (-0.456, 0.590, 0.340)
C4: at (-0.459, 1.329, 1.726); force (-2.092, -0.025, -0.690)
C5: at (0.722, 0.893, 1.171); force (1.301, -0.189, 0.854)
C6: at (0.870, -0.019, 0.068); force (-2.656, -1.052, -2.224)
C7: at (-0.194, -0.517, -0.704); force (0.859, 0.990, 1.670)
C8: at (0.001, -1.427, -1.801); force (2.040, 0.633, 0.007)
C9: at (-0.965, -1.898, -2.574); force (-1.711, -0.688, -0.374)
C10: at (-0.830, -2.803, -3.684); force (4.021, 0.240, 0.104)
C11: at (-1.812, -3.261, -4.417); force (-0.819, -0.970, -1.401)
O12: at (-1.707, -4.089, -5.515); force (-0.411, 0.506, 0.647)
C13: at (1.863, 1.308, 1.855); force (2.424, -0.163, -0.806)
C14: at (1.872, 2.178, 2.932); force (-1.244, -0.355, -0.600)
H15: at (1.357, 3.488, 5.046); force (2.130, 0.025, 1.790)
H16: at (-0.298, 3.521, 4.996); force (1.013, -0.010, -0.568)
H17: at (-1.517, 2.583, 3.139); force (1.000, -0.471, -0.243)
H18: at (-1.405, 1.007, 1.257); force (0.492, 0.237, 0.385)
H19: at (1.843, -0.314, -0.294); force (0.339, 0.089, 0.374)
H20: at (-1.241, -0.217, -0.454); force (0.948, -0.361, -0.253)
H21: at (1.056, -1.642, -2.094); force (-0.822, 0.035, 0.430)
H22: at (-1.993, -1.656, -2.326); force (-0.110, 0.163, 0.118)
H23: at (0.267, -3.060, -3.967); force (-1.913, 0.266, 0.420)
H24: at (-2.824, -3.000, -4.199); force (-0.554, -0.033, -0.046)
H25: at (-0.784, -4.251, -5.700); force (0.270, -0.001, 0.050)
H26: at (2.874, 0.978, 1.471); force (-1.271, 0.275, 0.433)
H27: at (2.771, 2.502, 3.373); force (0.988, 0.226, 0.425)

# COC(=O)[C@@H](O)/C=C\C(=O)c1ccc(N)cc1

Energy above the relaxed shape: 2.316 eV

C1: at (-1.476, -1.573, -1.648); force (1.409, -4.348, -1.978)
O2: at (-0.206, -1.796, -0.972); force (-2.708, 2.769, 1.606)
C3: at (0.662, -2.543, -1.519); force (0.593, -1.126, 1.099)
O4: at (0.462, -3.158, -2.512); force (0.322, -1.202, -2.315)
C5: at (1.880, -2.728, -0.641); force (0.369, 4.201, -1.300)
O6: at (2.689, -3.598, -1.211); force (4.280, -0.747, 2.044)
C7: at (2.662, -1.298, -0.595); force (-4.045, -2.440, 2.413)
C8: at (2.296, -0.278, 0.163); force (0.620, 1.397, -0.735)
C9: at (1.191, -0.343, 1.118); force (-1.837, 1.995, 1.317)
O10: at (1.050, -1.164, 1.991); force (0.615, -1.468, 0.217)
C11: at (0.187, 0.795, 1.151); force (1.980, 2.019, -5.528)
C12: at (0.171, 1.786, 0.013); force (-2.795, -1.486, 5.819)
C13: at (-0.770, 2.800, 0.049); force (0.803, -2.215, 0.242)
C14: at (-1.700, 2.791, 1.064); force (-2.042, 3.763, 0.300)
N15: at (-2.718, 3.863, 1.031); force (1.671, -1.329, -1.063)
C16: at (-1.656, 1.915, 2.141); force (-1.757, 2.494, -2.262)
C17: at (-0.781, 0.930, 2.068); force (1.613, -3.041, 2.914)
H18: at (-2.024, -0.914, -1.123); force (-1.450, 2.265, 1.997)
H19: at (-1.285, -1.243, -2.655); force (0.075, 0.230, -0.260)
H20: at (-2.044, -2.570, -1.740); force (0.945, 1.446, 0.261)
H21: at (1.623, -2.987, 0.330); force (-0.789, -0.452, 1.816)
H22: at (2.379, -4.050, -1.926); force (-1.894, -1.468, -2.891)
H23: at (3.395, -1.282, -1.262); force (3.045, 0.309, -2.741)
H24: at (2.738, 0.738, -0.034); force (-0.313, -1.183, 0.483)
H25: at (0.813, 1.706, -0.731); force (2.878, -0.343, -3.260)
H26: at (-0.845, 3.419, -0.783); force (-0.230, 1.305, -1.049)
H27: at (-3.167, 3.972, 1.907); force (-0.332, 0.450, 0.530)
H28: at (-2.510, 4.741, 0.513); force (-0.044, -1.347, 0.910)
H29: at (-2.439, 2.003, 2.826); force (-0.761, -0.140, 1.349)
H30: at (-0.711, 0.236, 2.894); force (-0.223, -0.306, 0.064)